**Geometry and vibrations (computed, isolated molecules, Å, at the energy minimum)**

C=CO[C@@H](/C=C\C(C)=O)[S@@](C)=O, C8H12O3S

24
C=CO[C@@H](/C=C\C(C)=O)[S@@](C)=O
C -2.4833 -1.9138 -0.1112
C -0.2347 2.0985 -0.1851
H -2.4062 -0.8712 -0.3781
H 1.5758 -2.4906 -1.2762
C -0.4454 0.1305 1.3428
C 2.0698 -1.5210 -1.2969
H -1.5785 -3.6595 0.6836
S 1.9126 -0.7587 0.3200
H -0.7696 2.1036 1.9540
C -1.4815 -2.6196 0.4101
H 1.4574 3.2548 0.3140
O 2.2698 0.6714 0.1577
O -0.5659 1.5848 -1.2359
H -0.0706 4.1098 0.5289
H -0.2847 -0.6112 -0.6717
H -0.6395 -0.2761 2.3280
C 0.4708 3.4204 -0.1194
C -0.5232 1.4473 1.1284
H -3.4242 -2.4150 -0.2718
H 3.1313 -1.6404 -1.4964
H 1.6163 -0.8540 -2.0276
C 0.0522 -0.8444 0.3362
H 0.5677 3.8380 -1.1163
O -0.2164 -2.1837 0.6830

Frequencies (harmonic, cm-1): 4, 64, 66, 76, 116, 130, 148, 168, 206, 227, 249, 275, 312, 335, 353, 420, 435, 492, 562, 595, 690, 699, 710, 720, 816, 835, 861, 951, 960, 981, 984, 987, 997, 1032, 1064, 1097, 1110, 1214, 1215, 1230, 1254, 1324, 1333, 1356, 1390, 1433, 1447, 1459, 1471, 1473, 1484, 1676, 1679, 1750, 3044, 3045, 3109, 3119, 3155, 3161, 3164, 3166, 3174, 3183, 3216, 3271
Zero-point energy: 494.8 kJ/mol
Entropy at 298.15 K (vibrations below 60 cm^-1 counted as 60): 495.7 J/(mol K)
Rotational constants (GHz): 1.037, 0.697, 0.509

C=CO[C@@H](/C=C\C(C)=O)c1ccc(F)cc1, C13H13FO2

29
C=CO[C@@H](/C=C\C(C)=O)c1ccc(F)cc1
C 2.4291 1.5188 1.1597
H 4.1099 1.3960 -0.0428
O 1.1573 1.2274 1.5402
C -1.3072 -3.8524 1.7317
C -0.7715 2.7377 -1.8730
H 2.6656 0.4035 -0.6379
C 0.4599 0.2672 0.7495
C -0.0084 0.8508 -0.5697
F -1.3999 2.3913 -4.1080
H -2.1257 -1.4238 2.3927
O 0.0418 -2.6008 0.2220
C -0.7598 -2.5814 1.1382
H -1.1223 -3.8751 2.8058
C -0.1911 0.0191 -1.6728
H -2.3883 -3.8842 1.5904
H 0.0341 -1.0347 -1.5847
C -0.9460 1.8860 -2.9479
H -0.8473 -4.7114 1.2548
C -0.7286 -0.1092 1.5821
C -0.3021 2.2078 -0.6766
H 2.8759 2.2044 1.8652
H -0.9965 3.7883 -1.9797
H -0.1454 2.8563 0.1738
H -1.1806 0.7315 2.0967
C 3.0929 1.0667 0.0968
C -0.6646 0.5342 -2.8740
H -0.8101 -0.0921 -3.7415
H 1.0963 -0.5974 0.5685
C -1.2672 -1.3247 1.7404

Frequencies (harmonic, cm-1): 24, 40, 59, 79, 84, 120, 133, 151, 173, 180, 250, 292, 316, 344, 389, 422, 426, 431, 478, 535, 558, 614, 625, 645, 688, 709, 727, 742, 816, 836, 841, 844, 861, 884, 961, 970, 984, 988, 990, 1010, 1032, 1036, 1046, 1107, 1114, 1176, 1211, 1213, 1232, 1258, 1264, 1298, 1321, 1324, 1358, 1365, 1393, 1444, 1448, 1450, 1474, 1484, 1549, 1645, 1657, 1676, 1681, 1748, 3043, 3100, 3112, 3156, 3168, 3178, 3179, 3196, 3200, 3206, 3216, 3216, 3274
Zero-point energy: 600.9 kJ/mol
Entropy at 298.15 K (vibrations below 60 cm^-1 counted as 60): 524.7 J/(mol K)
Rotational constants (GHz): 0.691, 0.349, 0.272

C=CO[C@@H](/C=C/C(C)=O)c1ccc(N)cc1, C13H15NO2

31
C=CO[C@@H](/C=C/C(C)=O)c1ccc(N)cc1
H -3.5723 3.1571 1.9865
H -3.2911 0.8918 1.2149
H 2.0076 -0.3257 0.4440
C -0.4628 2.7461 1.0839
H 0.4287 -2.9773 -1.2191
N -2.7365 3.4671 1.5200
O 0.7465 -1.8869 0.8901
O 0.2167 -3.3965 -3.7250
C 0.9900 -0.6654 0.2149
H 1.7714 0.0293 2.6216
C 0.4871 -2.2950 -3.2845
C 1.6042 -0.9788 2.9641
H -0.1157 3.7642 1.2041
C -1.3384 0.1327 0.7686
C 0.7099 -1.1211 -4.2068
C 0.6006 -2.0974 -1.8227
H 1.7122 -0.7149 -4.0733
H 1.0600 -0.0434 -1.8705
H 0.5858 -1.4546 -5.2317
H -1.6819 -0.8860 0.6471
C -1.8160 2.4531 1.2540
H 1.8415 -1.2156 3.9887
H 0.9100 -2.9382 2.5853
H 1.4880 1.9809 0.6556
C -2.2429 1.1317 1.0916
C 0.0148 0.4225 0.6096
H -2.3444 4.2769 1.9704
C 0.8940 -0.9226 -1.2591
H -0.0018 -0.3245 -3.9916
C 0.4383 1.7367 0.7688
C 1.0964 -1.9460 2.2007

Frequencies (harmonic, cm-1): 30, 33, 44, 64, 101, 132, 144, 151, 156, 214, 232, 242, 258, 285, 323, 384, 409, 416, 472, 510, 536, 546, 577, 613, 627, 652, 678, 708, 746, 779, 825, 831, 837, 842, 845, 888, 952, 973, 978, 989, 995, 1013, 1022, 1033, 1048, 1091, 1118, 1144, 1194, 1221, 1238, 1268, 1285, 1294, 1308, 1325, 1348, 1355, 1362, 1378, 1397, 1448, 1472, 1480, 1489, 1558, 1636, 1657, 1674, 1678, 1696, 1737, 2997, 3048, 3119, 3159, 3165, 3171, 3173, 3180, 3182, 3194, 3206, 3208, 3276, 3569, 3672
Zero-point energy: 665.8 kJ/mol
Entropy at 298.15 K (vibrations below 60 cm^-1 counted as 60): 535.7 J/(mol K)
Rotational constants (GHz): 0.719, 0.297, 0.238

C=CO[C@@H](/C=C\C(C)=O)c1ccc(N)cc1, C13H15NO2

31
C=CO[C@@H](/C=C\C(C)=O)c1ccc(N)cc1
C -2.5952 -1.6804 -1.1998
H -4.1429 -2.3156 -2.3471
H -1.2384 1.3153 -2.0374
O 1.7087 -0.4208 2.2249
H 0.9805 1.0557 4.8204
C 1.8439 1.1051 -2.3777
C 0.6419 1.7019 2.1244
C -1.6271 -2.0923 -0.2824
C -0.5341 -1.2851 0.0006
C 0.3857 1.7992 0.8134
H 2.1193 1.8473 -3.1135
H -1.7309 -3.0515 0.2088
O 1.1570 1.6918 -1.3640
C -0.3845 -0.0480 -0.6215
N -3.7248 -2.4667 -1.4444
H -0.1859 2.6495 0.4576
H 2.4385 1.8340 4.2294
C -2.4431 -0.4417 -1.8247
H 1.8876 -0.9467 -1.8136
H 0.2815 2.4872 2.7770
H 2.4515 0.0834 4.5701
H 0.2102 -1.6127 0.7139
C 2.1721 -0.1793 -2.5152
C -1.3515 0.3647 -1.5344
H -3.5874 -3.4480 -1.2685
C 1.8601 0.9106 4.1918
H -3.1844 -0.1109 -2.5410
H 1.6387 0.2454 0.0344
H 2.7405 -0.4662 -3.3854
C 1.4270 0.6272 2.7769
C 0.7857 0.8480 -0.2731

Frequencies (harmonic, cm-1): 24, 39, 58, 76, 83, 120, 133, 150, 167, 179, 248, 275, 290, 310, 344, 375, 415, 419, 425, 479, 530, 561, 612, 626, 638, 652, 690, 709, 733, 746, 824, 833, 838, 840, 855, 882, 958, 968, 983, 985, 988, 1009, 1028, 1035, 1045, 1094, 1109, 1144, 1195, 1212, 1218, 1233, 1259, 1300, 1304, 1325, 1354, 1359, 1372, 1392, 1444, 1449, 1472, 1475, 1484, 1556, 1634, 1656, 1673, 1675, 1680, 1748, 3042, 3099, 3111, 3155, 3166, 3170, 3171, 3176, 3177, 3194, 3198, 3204, 3273, 3565, 3667
Zero-point energy: 666.1 kJ/mol
Entropy at 298.15 K (vibrations below 60 cm^-1 counted as 60): 534.2 J/(mol K)
Rotational constants (GHz): 0.694, 0.355, 0.277

C=CO[C@@H](/C=C/C(C)=O)c1ccccc1, C13H14O2

29
C=CO[C@@H](/C=C/C(C)=O)c1ccccc1
C -2.4918 0.9577 -1.5452
C 1.5232 1.7313 3.5021
C -1.7876 -1.2826 -0.0658
O 1.5344 -0.3375 -1.2188
H -4.5175 0.2774 -1.3264
H -1.5107 -2.1641 0.5004
H 2.6236 1.2581 0.1832
C 1.0288 0.1733 1.0298
H 0.0655 -2.6254 -1.7928
O 3.2342 2.7181 2.1784
H -0.3846 1.3867 -1.5994
H 1.0193 -2.8692 -3.3585
H -2.7635 1.8290 -2.1243
H 1.9165 2.3978 4.2624
C -0.7992 -0.4131 -0.5147
H -3.8876 -1.7182 -0.0047
C 1.5720 -1.1975 -2.2702
C 0.8396 -2.2933 -2.4651
C -3.1264 -1.0341 -0.3523
H 2.3182 -0.8737 -2.9809
C -3.4794 0.0859 -1.0951
H 0.4742 1.9637 3.3195
C -1.1563 0.7133 -1.2518
H 1.5781 0.7013 3.8536
H 0.7763 -1.7179 0.1009
C 2.0079 1.0810 1.0537
C 2.3293 1.9074 2.2386
C 0.6538 -0.6595 -0.1595
H 0.4098 0.0040 1.9029

Frequencies (harmonic, cm-1): 30, 34, 51, 69, 103, 144, 145, 151, 191, 225, 235, 257, 296, 372, 408, 471, 504, 536, 559, 591, 626, 646, 680, 709, 712, 776, 800, 826, 840, 860, 885, 932, 976, 988, 990, 995, 1008, 1013, 1018, 1022, 1048, 1049, 1096, 1122, 1174, 1196, 1216, 1238, 1269, 1285, 1295, 1324, 1340, 1353, 1364, 1382, 1398, 1448, 1480, 1489, 1489, 1531, 1636, 1652, 1679, 1697, 1737, 3000, 3048, 3119, 3162, 3165, 3172, 3182, 3183, 3191, 3200, 3207, 3209, 3210, 3276
Zero-point energy: 622.0 kJ/mol
Entropy at 298.15 K (vibrations below 60 cm^-1 counted as 60): 510.3 J/(mol K)
Rotational constants (GHz): 0.837, 0.362, 0.292

C=CO[C@@H](/C=C\C(C)=O)c1ccccc1, C13H14O2

29
C=CO[C@@H](/C=C\C(C)=O)c1ccccc1
C -0.9754 3.7858 1.0473
H -2.9020 -1.2573 -2.7337
H 0.8514 -3.2186 -3.3621
H 1.6469 -0.2493 4.1476
H -0.2093 4.1741 1.7191
H 2.4825 -1.9257 2.6359
C -1.0771 -2.2926 -3.1898
O 1.3710 -1.4671 1.0348
C -0.7520 2.3163 0.8048
C 0.6979 -2.0436 -1.5762
C -1.4167 -0.9425 -1.2220
H -0.4292 -0.4505 1.1667
H -1.4496 -2.7100 -4.1146
C 0.3952 -0.5928 0.4719
H 0.4985 0.4338 2.8670
C -1.8925 -1.4749 -2.4144
H -1.9606 3.9450 1.4725
O -1.6111 1.4921 1.0627
C 0.5707 1.9552 0.2427
H 2.0577 0.5870 -0.2779
C 1.0604 0.7135 0.1309
H -2.0455 -0.3073 -0.6128
H 1.1966 2.7823 -0.0684
C 1.2549 -0.2833 3.1439
H -0.8838 4.3297 0.1064
H 1.6977 -2.2748 -1.2383
C -0.1190 -1.2255 -0.7990
C 0.2163 -2.5778 -2.7666
C 1.7258 -1.2213 2.3216

Frequencies (harmonic, cm-1): 20, 34, 59, 73, 103, 124, 132, 159, 189, 226, 259, 300, 345, 356, 409, 421, 494, 524, 576, 599, 626, 654, 697, 711, 717, 752, 773, 837, 841, 866, 892, 940, 975, 989, 992, 996, 1008, 1010, 1018, 1032, 1044, 1052, 1075, 1104, 1173, 1199, 1212, 1225, 1238, 1251, 1306, 1324, 1349, 1358, 1388, 1392, 1441, 1448, 1474, 1484, 1490, 1533, 1634, 1652, 1669, 1679, 1745, 3043, 3112, 3113, 3149, 3168, 3174, 3177, 3179, 3187, 3196, 3204, 3205, 3210, 3272
Zero-point energy: 622.4 kJ/mol
Entropy at 298.15 K (vibrations below 60 cm^-1 counted as 60): 508.4 J/(mol K)
Rotational constants (GHz): 0.811, 0.446, 0.324